Calculated heats of reaction (gas phase, 298.15 K, machine-learned potential, ±0.02 eV):

| reaction | type | ΔH (eV) |
| --- | --- | --- |
| C=Cc1cc(Br)no1 + O ⇌ CC(O)c1cc(Br)no1 | addition of water to the C=C bond | -0.374 |